**Computed deprotonation enthalpies of C=Cc1c[nH]c2cc(C(F)(F)F)ccc12 (gas phase, 298.15 K, ±0.6 kcal/mol)**

ion formed	atom	deprotonation enthalpy (kcal/mol)
C=Cc1c[n-]c2cc(C(F)(F)F)ccc12	N	334.8